Distorted molecules: calculated positions (Å), relaxed positions (Å), forces (eV/Å, ±0.009) and work on the way back, half of force times distance (eV); atoms in the order of the SMILES, hydrogens last

# C#CCC(=O)NCCC(=O)O

Positions:
C1 3.246 1.008 0.431
C2 2.724 -0.118 0.069
C3 2.337 -1.344 -0.385
C4 0.700 -1.508 -0.131
O5 0.115 -2.436 -0.538
N6 0.124 -0.521 0.628
C7 -1.272 -0.628 0.967
C8 -2.038 0.076 -0.284
C9 -1.654 1.493 -0.302
O10 -1.001 2.082 0.447
O11 -2.400 2.196 -1.207
H12 3.547 2.013 0.792
H13 2.451 -1.466 -1.359
H14 2.732 -2.134 0.221
H15 0.635 0.283 0.862
H16 -1.533 -0.120 1.811
H17 -1.639 -1.633 0.927
H18 -3.152 -0.003 -0.086
H19 -1.848 -0.318 -1.198
H20 -2.131 3.036 -1.348

Relaxed positions:
C1 3.200 1.022 0.438
C2 2.795 -0.056 0.078
C3 2.241 -1.337 -0.343
C4 0.741 -1.512 -0.118
O5 0.164 -2.481 -0.583
N6 0.134 -0.569 0.632
C7 -1.294 -0.605 0.853
C8 -2.062 0.097 -0.254
C9 -1.735 1.562 -0.312
O10 -1.000 2.145 0.446
O11 -2.368 2.180 -1.325
H12 3.571 1.966 0.748
H13 2.418 -1.500 -1.405
H14 2.733 -2.154 0.186
H15 0.640 0.269 0.866
H16 -1.502 -0.134 1.812
H17 -1.595 -1.648 0.896
H18 -3.139 -0.002 -0.108
H19 -1.834 -0.352 -1.221
H20 -2.105 3.108 -1.287

Forces:
C1 -2.397 -4.197 -1.240
C2 4.601 9.067 2.790
C3 -4.492 -1.686 3.645
C4 2.792 3.088 1.448
O5 -1.609 -2.889 -1.388
N6 0.095 -2.180 0.017
C7 -0.354 0.347 -5.389
C8 -1.405 -0.071 4.646
C9 -3.744 0.588 -2.205
O10 3.469 1.629 3.067
O11 -1.760 -4.998 -0.605
H12 -0.433 -1.462 -0.523
H13 0.736 -0.845 -4.295
H14 0.395 -0.605 -0.002
H15 0.610 0.997 0.344
H16 -0.381 1.209 2.321
H17 0.362 -0.657 0.445
H18 1.150 0.334 -0.436
H19 0.716 -1.733 -2.535
H20 1.648 4.065 -0.102

Work:
C1 0.021
C2 0.457
C3 0.286
C4 0.060
O5 0.057
N6 0.053
C7 0.315
C8 0.086
C9 0.183
O10 0.052
O11 0.048
H12 0.041
H13 0.101
H14 0.006
H15 -0.005
H16 -0.013
H17 0.006
H18 0.012
H19 0.064
H20 0.165

Sum of the work: 1.994 eV. Energy above the relaxed shape: 2.059 eV

# CC(=O)N[C@@H]1CC[C@@H]1[SiH3]

Positions:
C1 2.353 -1.846 1.378
C2 1.445 -0.555 1.229
O3 1.849 0.468 1.501
N4 0.246 -0.670 0.949
C5 -0.784 0.476 0.644
C6 -2.079 0.045 0.567
C7 -1.962 1.352 -0.536
C8 -0.364 1.340 -0.612
Si9 0.339 0.211 -2.108
H10 2.380 -2.264 2.492
H11 1.936 -2.656 0.938
H12 3.376 -1.550 1.048
H13 -0.065 -1.426 0.631
H14 -0.461 1.030 1.629
H15 -2.961 0.036 1.027
H16 -2.086 -0.608 -0.564
H17 -2.348 2.130 0.207
H18 -2.479 1.250 -1.595
H19 0.083 2.532 -0.537
H20 -0.538 -0.649 -2.331
H21 1.626 0.295 -1.874
H22 0.128 1.433 -3.200

Relaxed positions:
C1 2.320 -1.899 1.343
C2 1.527 -0.620 1.243
O3 1.988 0.463 1.558
N4 0.249 -0.746 0.795
C5 -0.606 0.406 0.662
C6 -2.060 0.142 0.251
C7 -2.005 1.424 -0.609
C8 -0.451 1.343 -0.569
Si9 0.309 0.532 -2.072
H10 2.410 -2.171 2.393
H11 1.863 -2.725 0.802
H12 3.319 -1.718 0.956
H13 -0.087 -1.644 0.495
H14 -0.540 0.993 1.578
H15 -2.803 0.078 1.042
H16 -2.129 -0.744 -0.381
H17 -2.375 2.291 -0.063
H18 -2.495 1.388 -1.580
H19 0.071 2.277 -0.363
H20 -0.408 -0.727 -2.384
H21 1.736 0.221 -1.863
H22 0.172 1.436 -3.232

Forces:
C1 0.687 2.179 3.119
C2 3.760 -6.625 1.063
O3 4.901 8.897 2.251
N4 -5.844 4.817 -0.372
C5 10.549 1.129 6.274
C6 -0.032 -1.227 -10.979
C7 -2.184 1.695 -1.061
C8 -2.162 0.491 0.604
Si9 -0.739 9.842 0.706
H10 0.101 1.609 -1.963
H11 -0.891 -2.466 -2.197
H12 -0.877 -0.591 0.245
H13 -3.166 -8.005 -2.972
H14 -1.364 0.007 -1.742
H15 -2.645 -0.153 2.577
H16 -0.394 0.300 3.733
H17 0.466 -0.160 -2.000
H18 0.361 0.514 2.449
H19 -0.964 -3.854 0.126
H20 -4.145 -5.539 -1.277
H21 4.332 -1.030 0.557
H22 0.252 -1.828 0.855

Work:
C1 -0.124
C2 0.377
O3 0.383
N4 -0.163
C5 0.956
C6 1.675
C7 0.147
C8 0.108
Si9 1.603
H10 0.174
H11 0.267
H12 0.063
H13 1.109
H14 0.098
H15 -0.193
H16 0.330
H17 0.251
H18 0.051
H19 0.508
H20 -0.020
H21 0.279
H22 -0.011

Sum of the work: 7.868 eV. Energy above the relaxed shape: 8.301 eV

# C[S@@](=O)N(C(=O)O)[N+](=O)[O-]

Positions:
C1 0.398 2.060 -0.408
S2 -0.587 0.760 -1.140
O3 0.067 0.353 -2.373
N4 -0.211 -0.484 0.110
C5 -1.319 -0.857 0.942
O6 -2.211 -0.068 1.047
O7 -1.261 -2.020 1.548
N8 1.083 -1.137 -0.077
O9 1.888 -0.635 -0.549
O10 1.006 -2.357 0.427
H11 0.258 2.928 -1.050
H12 1.439 1.754 -0.391
H13 0.007 2.256 0.588
H14 -0.450 -2.485 1.259

Relaxed positions:
C1 0.398 2.060 -0.408
S2 -0.587 0.760 -1.140
O3 0.067 0.353 -2.373
N4 -0.211 -0.484 0.110
C5 -1.319 -0.857 0.942
O6 -2.211 -0.068 1.047
O7 -1.261 -2.020 1.548
N8 0.972 -1.205 -0.012
O9 1.888 -0.635 -0.549
O10 1.006 -2.357 0.427
H11 0.258 2.928 -1.050
H12 1.439 1.754 -0.391
H13 0.007 2.256 0.588
H14 -0.450 -2.485 1.259

Forces:
C1 -0.007 0.038 -0.058
S2 -0.393 -0.125 0.572
O3 0.253 -0.134 -0.142
N4 0.713 1.114 -1.057
C5 0.329 -0.444 0.125
O6 -0.066 0.100 -0.054
O7 -0.137 0.097 0.022
N8 -13.399 -9.922 8.496
O9 11.260 6.796 -6.532
O10 1.224 2.254 -1.274
H11 0.047 0.001 0.020
H12 0.027 0.085 0.014
H13 0.013 -0.008 0.004
H14 0.137 0.147 -0.135

Work:
C1 0.000
S2 0.000
O3 0.000
N4 0.000
C5 0.000
O6 0.000
O7 0.000
N8 1.357
O9 0.000
O10 0.000
H11 0.000
H12 0.000
H13 0.000
H14 0.000

Sum of the work: 1.357 eV. Energy above the relaxed shape: 1.187 eV

# COCN=C=N

Positions:
C1 -0.821 1.729 1.306
O2 0.107 0.645 1.559
C3 0.919 -0.128 0.144
N4 -0.149 -0.803 -0.543
C5 0.219 -1.600 -1.347
N6 0.254 -2.366 -2.255
H7 -1.591 0.878 0.600
H8 -0.496 2.454 0.463
H9 -1.136 1.831 2.114
H10 1.048 1.040 -0.364
H11 1.488 -0.726 0.625
H12 0.491 -3.499 -2.227

Relaxed positions:
C1 -0.837 1.527 1.138
O2 0.204 0.603 1.401
C3 0.763 0.094 0.240
N4 -0.198 -0.722 -0.493
C5 0.074 -1.567 -1.321
N6 0.237 -2.329 -2.271
H7 -1.662 1.045 0.611
H8 -0.467 2.363 0.539
H9 -1.181 1.894 2.099
H10 1.086 0.904 -0.424
H11 1.621 -0.501 0.545
H12 0.358 -3.311 -2.063

Forces:
C1 4.069 -7.394 -17.540
O2 3.063 -0.902 -1.164
C3 -8.251 9.979 -1.657
N4 0.787 2.834 2.835
C5 -0.827 -2.155 -0.867
N6 1.655 -5.615 -2.661
H7 0.725 3.319 1.819
H8 -0.381 -0.448 2.271
H9 -5.394 3.150 12.389
H10 0.844 -3.888 1.255
H11 4.621 -3.277 3.010
H12 -0.912 4.397 0.310

Work:
C1 2.188
O2 0.259
C3 1.672
N4 0.166
C5 0.013
N6 -0.097
H7 0.261
H8 0.101
H9 0.128
H10 0.243
H11 -0.182
H12 0.499

Sum of the work: 5.252 eV. Energy above the relaxed shape: 5.947 eV

# C=CCSCC=O

Positions:
C1 -1.310 1.104 1.046
C2 -0.974 1.379 -0.168
C3 0.306 0.906 -0.671
S4 0.195 -0.380 -1.620
C5 -0.011 -1.761 -0.263
C6 1.558 -1.743 0.341
O7 1.569 -1.082 1.396
H8 -2.181 1.368 1.578
H9 -0.400 0.845 1.818
H10 -1.873 1.633 -0.890
H11 1.350 1.123 -0.002
H12 0.700 1.858 -1.497
H13 -0.728 -1.388 0.150
H14 0.030 -2.661 -0.897
H15 2.134 -2.023 -0.022

Relaxed positions:
C1 -1.242 1.263 1.145
C2 -1.005 1.379 -0.162
C3 0.331 1.117 -0.771
S4 0.339 -0.408 -1.765
C5 0.100 -1.616 -0.437
C6 1.364 -1.629 0.369
O7 1.475 -1.086 1.444
H8 -2.225 1.449 1.553
H9 -0.455 0.980 1.830
H10 -1.806 1.637 -0.844
H11 1.106 1.053 -0.008
H12 0.608 1.894 -1.482
H13 -0.758 -1.348 0.175
H14 -0.059 -2.574 -0.931
H15 2.230 -2.111 -0.115

Forces:
C1 3.030 -0.270 5.326
C2 -2.760 0.199 -2.306
C3 5.093 8.722 0.396
S4 0.301 -5.721 -2.654
C5 12.701 -3.765 -7.663
C6 -34.332 16.764 20.647
O7 1.765 -1.282 -1.484
H8 -1.204 0.069 -0.030
H9 -2.290 0.240 -1.980
H10 2.314 -0.279 1.037
H11 -3.147 -1.181 -0.933
H12 -1.161 -2.538 1.710
H13 -7.935 3.046 5.878
H14 -1.370 0.249 0.423
H15 28.995 -14.253 -18.366

Work:
C1 0.345
C2 0.036
C3 0.964
S4 0.294
C5 1.099
C6 4.575
O7 -0.116
H8 0.030
H9 0.067
H10 0.101
H11 0.428
H12 0.021
H13 0.253
H14 0.065
H15 2.873

Sum of the work: 11.034 eV. Energy above the relaxed shape: 8.972 eV

# N[C@@](O)(C[C@H]1CO1)c1ccc(C(F)(F)F)cc1

Positions:
N1 2.062 -1.097 0.320
C2 0.999 0.060 0.751
O3 0.753 0.085 2.103
C4 1.392 1.322 0.254
C5 2.686 1.708 0.652
C6 3.184 2.875 1.352
O7 2.979 1.760 2.081
C8 -0.184 -0.556 0.061
C9 -0.409 -0.902 -1.103
C10 -1.496 -1.162 -1.973
C11 -2.586 -1.367 -1.260
C12 -3.887 -1.638 -1.821
F13 -4.016 -2.884 -1.788
F14 -3.856 -1.334 -3.174
F15 -4.980 -1.106 -1.385
C16 -2.718 -0.837 0.112
C17 -1.553 -0.436 0.675
H18 2.849 -0.807 1.023
H19 1.739 -2.052 0.601
H20 1.475 0.510 2.515
H21 1.372 1.384 -0.883
H22 0.629 2.036 0.600
H23 3.659 1.247 0.018
H24 4.010 3.551 1.327
H25 2.175 3.549 1.609
H26 0.569 -1.116 -1.806
H27 -1.536 -1.639 -2.849
H28 -3.690 -0.717 0.608
H29 -1.474 -0.111 1.701

Relaxed positions:
N1 2.031 -1.049 0.382
C2 0.993 -0.094 0.721
O3 0.738 -0.016 2.116
C4 1.404 1.294 0.201
C5 2.779 1.693 0.656
C6 3.029 2.936 1.380
O7 2.987 1.689 2.088
C8 -0.300 -0.521 0.051
C9 -0.279 -0.963 -1.272
C10 -1.457 -1.311 -1.917
C11 -2.668 -1.218 -1.238
C12 -3.934 -1.635 -1.922
F13 -4.157 -2.953 -1.798
F14 -3.904 -1.374 -3.235
F15 -5.006 -1.014 -1.418
C16 -2.699 -0.786 0.081
C17 -1.516 -0.435 0.723
H18 2.869 -0.840 0.912
H19 1.730 -1.973 0.671
H20 1.438 0.527 2.499
H21 1.385 1.286 -0.888
H22 0.662 2.011 0.552
H23 3.610 1.254 0.114
H24 4.009 3.392 1.342
H25 2.198 3.597 1.583
H26 0.666 -1.038 -1.790
H27 -1.437 -1.647 -2.944
H28 -3.641 -0.718 0.604
H29 -1.530 -0.100 1.748

Forces:
N1 1.377 2.460 2.732
C2 -0.057 -7.379 -0.865
O3 -1.248 -0.807 -0.014
C4 -1.807 3.179 -3.587
C5 7.325 -0.591 -1.092
C6 -6.326 4.772 0.416
O7 1.058 -2.735 0.970
C8 -4.961 3.674 7.901
C9 5.823 -3.262 -13.107
C10 0.326 -0.333 4.706
C11 -3.579 4.221 4.348
C12 0.976 1.083 -4.010
F13 -1.364 -5.346 0.341
F14 -0.128 0.375 0.107
F15 -0.992 1.318 1.314
C16 1.050 -0.681 -1.327
C17 2.193 0.247 2.147
H18 -1.335 -1.349 -1.731
H19 0.022 1.430 0.071
H20 1.201 0.852 0.863
H21 -0.112 -0.366 1.337
H22 0.208 0.016 -0.040
H23 -2.918 0.560 1.748
H24 1.184 -0.693 -0.240
H25 2.636 -0.732 -0.840
H26 -1.639 0.914 1.731
H27 1.108 -0.874 -3.761
H28 0.635 -0.278 -0.280
H29 -0.659 0.327 0.161

Work:
N1 0.122
C2 0.581
O3 0.050
C4 0.040
C5 0.343
C6 0.642
O7 0.105
C8 0.313
C9 1.586
C10 0.163
C11 0.509
C12 0.181
F13 0.279
F14 -0.008
F15 0.052
C16 0.013
C17 0.092
H18 0.105
H19 0.059
H20 -0.022
H21 0.014
H22 0.004
H23 0.157
H24 0.053
H25 0.024
H26 -0.030
H27 0.237
H28 0.016
H29 0.024

Sum of the work: 5.703 eV. Energy above the relaxed shape: 5.944 eV